**Heats of reaction, calculated (isolated molecules, 298.15 K, machine-learned potential, ±0.9 kcal/mol)**

reaction: type, reaction enthalpy (kcal/mol), ΔG (kcal/mol)
O=C(C[N+](=O)[O-])Nc1cccc(C2CC2)c1 + ClCl (chlorine) = O=C(C[N+](=O)[O-])Nc1cc(C2CC2)ccc1Cl + Cl (hydrogen chloride): chlorination of the aromatic ring, -29.5, -28.8
O=C(C[N+](=O)[O-])Nc1cccc(C2CC2)c1 + O (water) = Nc1cccc(C2CC2)c1 + O=C(O)C[N+](=O)[O-]: hydrolysis of the C(=O)-N bond, 5.9, 3.5
O=C(C[N+](=O)[O-])Nc1cccc(C2CC2)c1 + O[N+](=O)[O-] (nitric acid) = O=C(C[N+](=O)[O-])Nc1cc(C2CC2)ccc1[N+](=O)[O-] + O (water): nitration of the aromatic ring with nitric acid, -28.4, -26.5
O=C(C[N+](=O)[O-])Nc1cccc(C2CC2)c1 + C (methane) = CC(=O)Nc1cccc(C2CC2)c1 + C[N+](=O)[O-] (nitromethane): exchange of groups with methane, 0.6, -3.3
O=C(C[N+](=O)[O-])Nc1cccc(C2CC2)c1 + ClCl (chlorine) = O=C(Nc1cccc(C2CC2)c1)C(Cl)[N+](=O)[O-] + Cl (hydrogen chloride): chlorination of a saturated carbon, -21.5, -20.8
O=C(C[N+](=O)[O-])Nc1cccc(C2CC2)c1 + ClCl (chlorine) = O=C(C[N+](=O)[O-])Nc1cccc(C2(Cl)CC2)c1 + Cl (hydrogen chloride): chlorination of a saturated carbon, -28.1, -27.3
O=C(C[N+](=O)[O-])Nc1cccc(C2CC2)c1 + [H][H] (hydrogen) = CC(C)c1cccc(NC(=O)C[N+](=O)[O-])c1: opening of the three-membered ring with hydrogen, -36.8, -28.9
O=C(C[N+](=O)[O-])Nc1cccc(C2CC2)c1 + 3 [H][H] (hydrogen) = NCC(=O)Nc1cccc(C2CC2)c1 + 2 O (water): reduction of the nitro group with hydrogen, -108.5, -105.4
O=C(C[N+](=O)[O-])Nc1cccc(Cl)c1 + ClCl (chlorine) = O=C(Nc1cccc(Cl)c1)C(Cl)[N+](=O)[O-] + Cl (hydrogen chloride): chlorination of a saturated carbon, -21.2, -20.6
O=C(C[N+](=O)[O-])Nc1cccc(Cl)c1 + ClCl (chlorine) = O=C(C[N+](=O)[O-])Nc1cccc(Cl)c1Cl + Cl (hydrogen chloride): chlorination of the aromatic ring, -27.2, -26.4
O=C(C[N+](=O)[O-])Nc1cccc(Cl)c1 + C (methane) = CC(=O)Nc1cccc(Cl)c1 + C[N+](=O)[O-] (nitromethane): exchange of groups with methane, 0.5, -3.3
O=C(C[N+](=O)[O-])Nc1cccc(Cl)c1 + C (methane) = CC[N+](=O)[O-] + O=CNc1cccc(Cl)c1: exchange of groups with methane, 4.6, 1.8
O=C(C[N+](=O)[O-])Nc1cccc(Cl)c1 + O[N+](=O)[O-] (nitric acid) = O=C(C[N+](=O)[O-])Nc1cc(Cl)ccc1[N+](=O)[O-] + O (water): nitration of the aromatic ring with nitric acid, -27.2, -25.4
O=C(C[N+](=O)[O-])Nc1cccc(Cl)c1 + O (water) = Nc1cccc(Cl)c1 + O=C(O)C[N+](=O)[O-]: hydrolysis of the C(=O)-N bond, 4.8, 2.4
O=C(C[N+](=O)[O-])Nc1cccc(Cl)c1 + ClCl (chlorine) = O=C(C[N+](=O)[O-])Nc1ccc(Cl)c(Cl)c1 + Cl (hydrogen chloride): chlorination of the aromatic ring, -26.8, -26.1
O=C(C[N+](=O)[O-])Nc1cccc(Cl)c1 + 3 [H][H] (hydrogen) = NCC(=O)Nc1cccc(Cl)c1 + 2 O (water): reduction of the nitro group with hydrogen, -109.3, -106.2
O=C(C[N+](=O)[O-])Nc1cccc(O)c1 + C (methane) = CC[N+](=O)[O-] + O=CNc1cccc(O)c1: exchange of groups with methane, 4.6, 1.8
O=C(C[N+](=O)[O-])Nc1cccc(O)c1 + ClCl (chlorine) = O=C(C[N+](=O)[O-])Nc1cc(O)ccc1Cl + Cl (hydrogen chloride): chlorination of the aromatic ring, -28.9, -28.2
O=C(C[N+](=O)[O-])Nc1cccc(O)c1 + O (water) = Nc1cccc(O)c1 + O=C(O)C[N+](=O)[O-]: hydrolysis of the C(=O)-N bond, 5.9, 3.6
O=C(C[N+](=O)[O-])Nc1cccc(O)c1 + O[N+](=O)[O-] (nitric acid) = O=C(C[N+](=O)[O-])Nc1cccc(O)c1[N+](=O)[O-] + O (water): nitration of the aromatic ring with nitric acid, -28.5, -26.2
O=C(C[N+](=O)[O-])Nc1cccc(O)c1 + ClCl (chlorine) = O=C(Nc1cccc(O)c1)C(Cl)[N+](=O)[O-] + Cl (hydrogen chloride): chlorination of a saturated carbon, -21.4, -20.8
O=C(C[N+](=O)[O-])Nc1cccc(O)c1 + O[N+](=O)[O-] (nitric acid) = O=C(C[N+](=O)[O-])Nc1ccc([N+](=O)[O-])c(O)c1 + O (water): nitration of the aromatic ring with nitric acid, -33.3, -31.1
O=C(C[N+](=O)[O-])Nc1cccc(O)c1 + ClCl (chlorine) = O=C(C[N+](=O)[O-])Nc1cccc(O)c1Cl + Cl (hydrogen chloride): chlorination of the aromatic ring, -29.3, -28.5
O=C(C[N+](=O)[O-])Nc1cccc(O)c1 + C (methane) = CC(=O)Nc1cccc(O)c1 + C[N+](=O)[O-] (nitromethane): exchange of groups with methane, 0.6, -3.2
O=C(C[N+](=O)[O-])Nc1cccc(S)c1 + C (methane) = CC[N+](=O)[O-] + O=CNc1cccc(S)c1: exchange of groups with methane, 4.6, 1.8
O=C(C[N+](=O)[O-])Nc1cccc(S)c1 + O (water) = Nc1cccc(S)c1 + O=C(O)C[N+](=O)[O-]: hydrolysis of the C(=O)-N bond, 5.5, 3.0
O=C(C[N+](=O)[O-])Nc1cccc(S)c1 + O[N+](=O)[O-] (nitric acid) = O=C(C[N+](=O)[O-])Nc1cccc(S)c1[N+](=O)[O-] + O (water): nitration of the aromatic ring with nitric acid, -24.0, -21.8
O=C(C[N+](=O)[O-])Nc1cccc(S)c1 + 3 [H][H] (hydrogen) = NCC(=O)Nc1cccc(S)c1 + 2 O (water): reduction of the nitro group with hydrogen, -109.1, -106.0
O=C(C[N+](=O)[O-])Nc1cccc(S)c1 + O[N+](=O)[O-] (nitric acid) = O=C(C[N+](=O)[O-])Nc1cc(S)cc([N+](=O)[O-])c1 + O (water): nitration of the aromatic ring with nitric acid, -28.9, -27.3
O=C(C[N+](=O)[O-])Nc1cccc(S)c1 + C (methane) = CC(=O)Nc1cccc(S)c1 + C[N+](=O)[O-] (nitromethane): exchange of groups with methane, 0.6, -3.2
O=C(C[N+](=O)[O-])Nc1cccc(S)c1 + ClCl (chlorine) = O=C(C[N+](=O)[O-])Nc1cccc(S)c1Cl + Cl (hydrogen chloride): chlorination of the aromatic ring, -28.4, -27.8
O=C(C[N+](=O)[O-])Nc1cccc(S)c1 + ClCl (chlorine) = O=C(Nc1cccc(S)c1)C(Cl)[N+](=O)[O-] + Cl (hydrogen chloride): chlorination of a saturated carbon, -21.2, -20.6
O=C(C[N+](=O)[O-])Nc1cccc([N+](=O)[O-])c1 + O (water) = Nc1cccc([N+](=O)[O-])c1 + O=C(O)C[N+](=O)[O-]: hydrolysis of the C(=O)-N bond, 4.0, 1.6
O=C(C[N+](=O)[O-])Nc1cccc([N+](=O)[O-])c1 + O[N+](=O)[O-] (nitric acid) = O=C(C[N+](=O)[O-])Nc1cc([N+](=O)[O-])ccc1[N+](=O)[O-] + O (water): nitration of the aromatic ring with nitric acid, -24.9, -23.1
O=C(C[N+](=O)[O-])Nc1cccc([N+](=O)[O-])c1 + ClCl (chlorine) = O=C(C[N+](=O)[O-])Nc1ccc(Cl)c([N+](=O)[O-])c1 + Cl (hydrogen chloride): chlorination of the aromatic ring, -21.7, -21.1
O=C(C[N+](=O)[O-])Nc1cccc([N+](=O)[O-])c1 + C (methane) = CC(=O)Nc1cccc([N+](=O)[O-])c1 + C[N+](=O)[O-] (nitromethane): exchange of groups with methane, -0.2, -4.0
O=C(C[N+](=O)[O-])Nc1cccc([N+](=O)[O-])c1 + ClCl (chlorine) = O=C(Nc1cccc([N+](=O)[O-])c1)C(Cl)[N+](=O)[O-] + Cl (hydrogen chloride): chlorination of a saturated carbon, -21.1, -20.5
O=C(C[N+](=O)[O-])Nc1cccc([N+](=O)[O-])c1 + 3 [H][H] (hydrogen) = Nc1cccc(NC(=O)C[N+](=O)[O-])c1 + 2 O (water): reduction of the nitro group with hydrogen, -111.1, -108.0
O=C(C[N+](=O)[O-])Nc1cccc([N+](=O)[O-])c1 + O[N+](=O)[O-] (nitric acid) = O=C(C[N+](=O)[O-])Nc1cccc([N+](=O)[O-])c1[N+](=O)[O-] + O (water): nitration of the aromatic ring with nitric acid, -17.7, -15.7
O=C(C[N+](=O)[O-])Nc1cccc([N+](=O)[O-])c1 + ClCl (chlorine) = O=C(C[N+](=O)[O-])Nc1cccc([N+](=O)[O-])c1Cl + Cl (hydrogen chloride): chlorination of the aromatic ring, -22.1, -21.4
O=C(Cc1ccccc1)Nc1cccc(CO)c1 + C (methane) = CO (methanol) + Cc1cccc(NC(=O)Cc2ccccc2)c1: exchange of groups with methane, 4.8, 2.2
O=C(Cc1ccccc1)Nc1cccc(CO)c1 + O[N+](=O)[O-] (nitric acid) = O=C(Cc1ccc([N+](=O)[O-])cc1)Nc1cccc(CO)c1 + O (water): nitration of the aromatic ring with nitric acid, -29.3, -27.5
O=C(Cc1ccccc1)Nc1cccc(CO)c1 + O[N+](=O)[O-] (nitric acid) = O=C(Cc1ccccc1)Nc1cc(CO)cc([N+](=O)[O-])c1 + O (water): nitration of the aromatic ring with nitric acid, -30.2, -28.7
O=C(Cc1ccccc1)Nc1cccc(CO)c1 + C (methane) = CCc1ccccc1 (ethylbenzene) + O=CNc1cccc(CO)c1: exchange of groups with methane, 9.8, 6.7
O=C(Cc1ccccc1)Nc1cccc(CO)c1 + ClCl (chlorine) = O=C(Cc1cccc(Cl)c1)Nc1cccc(CO)c1 + Cl (hydrogen chloride): chlorination of the aromatic ring, -29.0, -28.1
O=C(Cc1ccccc1)Nc1cccc(CO)c1 + ClCl (chlorine) = O=C(Cc1ccccc1)Nc1cccc(C(O)Cl)c1 + Cl (hydrogen chloride): chlorination of a saturated carbon, -33.0, -31.9
O=C(Cc1ccccc1)Nc1cccc(CO)c1 + ClCl (chlorine) = O=C(Nc1cccc(CO)c1)C(Cl)c1ccccc1 + Cl (hydrogen chloride): chlorination of a saturated carbon, -26.3, -25.4
O=C(Cc1ccccc1)Nc1cccc(CO)c1 + ClCl (chlorine) = O=C(Cc1ccccc1Cl)Nc1cccc(CO)c1 + Cl (hydrogen chloride): chlorination of the aromatic ring, -29.5, -28.3
O=C(O)CC(=O)Nc1cccc(Br)c1 + CO (methanol) = COC(=O)CC(=O)Nc1cccc(Br)c1 + O (water): esterification with methanol, -5.5, -4.0
O=C(O)CC(=O)Nc1cccc(Br)c1 + O[N+](=O)[O-] (nitric acid) = O=C(O)CC(=O)Nc1ccc([N+](=O)[O-])c(Br)c1 + O (water): nitration of the aromatic ring with nitric acid, -23.8, -22.2
O=C(O)CC(=O)Nc1cccc(Br)c1 + CN (methylamine) = CNC(=O)CC(=O)Nc1cccc(Br)c1 + O (water): condensation of the acid with methylamine, -9.2, -8.3
O=C(O)CC(=O)Nc1cccc(Br)c1 + O (water) = Nc1cccc(Br)c1 + O=C(O)CC(=O)O (malonic acid): hydrolysis of the C(=O)-N bond, 4.9, 3.1
O=C(O)CC(=O)Nc1cccc(Br)c1 + C (methane) = CC(=O)Nc1cccc(Br)c1 + CC(=O)O (acetic acid): exchange of groups with methane, 2.4, -1.3
O=C(O)CC(=O)Nc1cccc(Br)c1 + Cl (hydrogen chloride) = O=C(O)CC(=O)Nc1cccc(Cl)c1 + Br (hydrogen bromide): exchange of bromine for chlorine, 1.1, 1.0
O=C(O)CC(=O)Nc1cccc(Br)c1 = CC(=O)Nc1cccc(Br)c1 + O=C=O (carbon dioxide): loss of carbon dioxide, -6.7, -18.4
O=C(O)CC(=O)Nc1cccc(Br)c1 + ClCl (chlorine) = O=C(O)C(Cl)C(=O)Nc1cccc(Br)c1 + Cl (hydrogen chloride): chlorination of a saturated carbon, -21.3, -20.4
O=C(O)CC(=O)Nc1cccc(C2CC2)c1 + O[N+](=O)[O-] (nitric acid) = O=C(O)CC(=O)Nc1ccc([N+](=O)[O-])c(C2CC2)c1 + O (water): nitration of the aromatic ring with nitric acid, -28.3, -26.7
O=C(O)CC(=O)Nc1cccc(C2CC2)c1 + [H][H] (hydrogen) = CCCc1cccc(NC(=O)CC(=O)O)c1: opening of the three-membered ring with hydrogen, -35.8, -28.4
O=C(O)CC(=O)Nc1cccc(C2CC2)c1 + CO (methanol) = COC(=O)CC(=O)Nc1cccc(C2CC2)c1 + O (water): esterification with methanol, -5.9, -4.5
O=C(O)CC(=O)Nc1cccc(C2CC2)c1 + [H][H] (hydrogen) = CC(C)c1cccc(NC(=O)CC(=O)O)c1: opening of the three-membered ring with hydrogen, -36.9, -29.1
O=C(O)CC(=O)Nc1cccc(C2CC2)c1 + CN (methylamine) = CNC(=O)CC(=O)Nc1cccc(C2CC2)c1 + O (water): condensation of the acid with methylamine, -8.2, -7.3
O=C(O)CC(=O)Nc1cccc(C2CC2)c1 + O[N+](=O)[O-] (nitric acid) = O=C(O)CC(=O)Nc1cccc(C2CC2)c1[N+](=O)[O-] + O (water): nitration of the aromatic ring with nitric acid, -24.9, -23.0
O=C(O)CC(=O)Nc1cccc(C2CC2)c1 + ClCl (chlorine) = O=C(O)CC(=O)Nc1ccc(Cl)c(C2CC2)c1 + Cl (hydrogen chloride): chlorination of the aromatic ring, -29.0, -28.6
O=C(O)CC(=O)Nc1cccc(C2CC2)c1 + ClCl (chlorine) = O=C(O)CC(=O)Nc1cc(C2CC2)ccc1Cl + Cl (hydrogen chloride): chlorination of the aromatic ring, -29.5, -28.8
O=C(O)CC(=O)Nc1cccc(CO)c1 = O=Cc1cccc(NC(=O)CC(=O)O)c1 + [H][H] (hydrogen): loss of hydrogen from the alcohol, 13.7, 5.3
O=C(O)CC(=O)Nc1cccc(CO)c1 + ClCl (chlorine) = O=C(O)C(Cl)C(=O)Nc1cccc(CO)c1 + Cl (hydrogen chloride): chlorination of a saturated carbon, -21.4, -20.7
O=C(O)CC(=O)Nc1cccc(CO)c1 + ClCl (chlorine) = O=C(O)CC(=O)Nc1cccc(C(O)Cl)c1 + Cl (hydrogen chloride): chlorination of a saturated carbon, -32.9, -32.0
O=C(O)CC(=O)Nc1cccc(CO)c1 + ClCl (chlorine) = O=C(O)CC(=O)Nc1cc(Cl)cc(CO)c1 + Cl (hydrogen chloride): chlorination of the aromatic ring, -29.3, -28.8
O=C(O)CC(=O)Nc1cccc(CO)c1 + O[N+](=O)[O-] (nitric acid) = O=C(O)CC(=O)Nc1cc(CO)cc([N+](=O)[O-])c1 + O (water): nitration of the aromatic ring with nitric acid, -30.3, -28.8
O=C(O)CC(=O)Nc1cccc(CO)c1 + C (methane) = CCC(=O)O (propionic acid) + O=CNc1cccc(CO)c1: exchange of groups with methane, 8.1, 5.3
O=C(O)CC(=O)Nc1cccc(CO)c1 + ClCl (chlorine) = O=C(O)CC(=O)Nc1cccc(CO)c1Cl + Cl (hydrogen chloride): chlorination of the aromatic ring, -29.3, -28.1
O=C(O)CC(=O)Nc1cccc(CO)c1 + CN (methylamine) = CNC(=O)CC(=O)Nc1cccc(CO)c1 + O (water): condensation of the acid with methylamine, -8.9, -8.1
O=C(O)CC(=O)Nc1cccc(F)c1 + ClCl (chlorine) = O=C(O)C(Cl)C(=O)Nc1cccc(F)c1 + Cl (hydrogen chloride): chlorination of a saturated carbon, -21.0, -20.3
O=C(O)CC(=O)Nc1cccc(F)c1 + O[N+](=O)[O-] (nitric acid) = O=C(O)CC(=O)Nc1cc(F)ccc1[N+](=O)[O-] + O (water): nitration of the aromatic ring with nitric acid, -27.3, -25.5
O=C(O)CC(=O)Nc1cccc(F)c1 + ClCl (chlorine) = O=C(O)CC(=O)Nc1cc(F)ccc1Cl + Cl (hydrogen chloride): chlorination of the aromatic ring, -28.6, -27.9
O=C(O)CC(=O)Nc1cccc(F)c1 + O (water) = Nc1cccc(F)c1 + O=C(O)CC(=O)O (malonic acid): hydrolysis of the C(=O)-N bond, 5.1, 3.3
O=C(O)CC(=O)Nc1cccc(F)c1 + CO (methanol) = COC(=O)CC(=O)Nc1cccc(F)c1 + O (water): esterification with methanol, -5.5, -4.0
O=C(O)CC(=O)Nc1cccc(F)c1 + C (methane) = CC(=O)Nc1cccc(F)c1 + CC(=O)O (acetic acid): exchange of groups with methane, 2.4, -1.3
O=C(O)CC(=O)Nc1cccc(F)c1 + C (methane) = CCC(=O)Nc1cccc(F)c1 + O=CO (formic acid): exchange of groups with methane, 9.7, 7.0
O=C(O)CC(=O)Nc1cccc(F)c1 + O[N+](=O)[O-] (nitric acid) = O=C(O)CC(=O)Nc1cc(F)cc([N+](=O)[O-])c1 + O (water): nitration of the aromatic ring with nitric acid, -29.1, -27.6
O=C(O)CC(=O)Nc1cccc(S)c1 + O (water) = Nc1cccc(S)c1 + O=C(O)CC(=O)O (malonic acid): hydrolysis of the C(=O)-N bond, 5.4, 3.5
O=C(O)CC(=O)Nc1cccc(S)c1 + CN (methylamine) = CNC(=O)CC(=O)Nc1cccc(S)c1 + O (water): condensation of the acid with methylamine, -8.6, -8.1
O=C(O)CC(=O)Nc1cccc(S)c1 + CO (methanol) = COC(=O)CC(=O)Nc1cccc(S)c1 + O (water): esterification with methanol, -5.5, -3.9
O=C(O)CC(=O)Nc1cccc(S)c1 + ClCl (chlorine) = O=C(O)CC(=O)Nc1ccc(Cl)c(S)c1 + Cl (hydrogen chloride): chlorination of the aromatic ring, -28.8, -28.0
O=C(O)CC(=O)Nc1cccc(S)c1 + ClCl (chlorine) = O=C(O)C(Cl)C(=O)Nc1cccc(S)c1 + Cl (hydrogen chloride): chlorination of a saturated carbon, -21.4, -20.5
O=C(O)CC(=O)Nc1cccc(S)c1 = CC(=O)Nc1cccc(S)c1 + O=C=O (carbon dioxide): loss of carbon dioxide, -6.7, -18.3
O=C(O)CC(=O)Nc1cccc(S)c1 + ClCl (chlorine) = O=C(O)CC(=O)Nc1cccc(S)c1Cl + Cl (hydrogen chloride): chlorination of the aromatic ring, -28.3, -27.7
O=C(O)CC(=O)Nc1cccc(S)c1 + C (methane) = CCC(=O)O (propionic acid) + O=CNc1cccc(S)c1: exchange of groups with methane, 8.3, 5.5
O=CCC(=O)Nc1cccc(-c2ccccc2)c1 + O[N+](=O)[O-] (nitric acid) = O=CCC(=O)Nc1cccc(-c2ccccc2[N+](=O)[O-])c1 + O (water): nitration of the aromatic ring with nitric acid, -25.8, -24.2
O=CCC(=O)Nc1cccc(-c2ccccc2)c1 + [H][H] (hydrogen) = O=C(CCO)Nc1cccc(-c2ccccc2)c1: hydrogenation of the C=O bond, -19.0, -9.9
O=CCC(=O)Nc1cccc(-c2ccccc2)c1 + ClCl (chlorine) = O=CCC(=O)Nc1cc(Cl)cc(-c2ccccc2)c1 + Cl (hydrogen chloride): chlorination of the aromatic ring, -29.3, -28.8
O=CCC(=O)Nc1cccc(-c2ccccc2)c1 + C (methane) = CCC=O (propanal) + O=CNc1cccc(-c2ccccc2)c1: exchange of groups with methane, 8.3, 5.7
O=CCC(=O)Nc1cccc(-c2ccccc2)c1 + CO (methanol) = COC(O)CC(=O)Nc1cccc(-c2ccccc2)c1: addition of methanol to the carbonyl group, -14.1, -0.4
O=CCC(=O)Nc1cccc(-c2ccccc2)c1 + O (water) = O=C(CC(O)O)Nc1cccc(-c2ccccc2)c1: hydration of the carbonyl group, -7.8, 4.2
O=CCC(=O)Nc1cccc(-c2ccccc2)c1 + ClCl (chlorine) = O=CC(Cl)C(=O)Nc1cccc(-c2ccccc2)c1 + Cl (hydrogen chloride): chlorination of a saturated carbon, -24.8, -23.8
O=CCC(=O)Nc1cccc(-c2ccccc2)c1 + CN (methylamine) = CN=CCC(=O)Nc1cccc(-c2ccccc2)c1 + O (water): imine formation with methylamine, -0.6, 0.9